# Enthalpies of isomers (computed, isolated molecules, 298.15 K)

## C14H26N4O (±0.3 kcal/mol)

{"isomer": "O=C(C[C@H]1CCCCN1)[C@@]12CCNC[C@@H]1CNCN2", "relative_enthalpy_kcal_per_mol": 6.3}
{"isomer": "O=C(C[C@H]1CCCCN1)[C@]12CCNC[C@H]1CNCN2", "relative_enthalpy_kcal_per_mol": 1.7}
{"isomer": "O=C(C[C@H]1CCCCN1)[C@]12CCNC[C@@H]1CNCN2", "relative_enthalpy_kcal_per_mol": 1.6}
{"isomer": "O=C(C[C@H]1CCCCN1)[C@@]12CCNC[C@H]1CNCN2", "relative_enthalpy_kcal_per_mol": 0.0}

## C10H20NOP (±0.6 kcal/mol)

{"isomer": "C=C[C@H](OC/C=C/P(C)C)N(C)C", "relative_enthalpy_kcal_per_mol": 67.7}
{"isomer": "CO/C(CC1CCC1)=N/CP(C)C", "relative_enthalpy_kcal_per_mol": 51.3}
{"isomer": "CN(CP(C)C)C(=O)CC1CCC1", "relative_enthalpy_kcal_per_mol": 34.4}
{"isomer": "CN(CC1CCC1)C(=O)CP(C)C", "relative_enthalpy_kcal_per_mol": 32.4}
{"isomer": "CC(=O)N[C@@H]1CC[C@@H](P(C)C)CC1", "relative_enthalpy_kcal_per_mol": 0.0}

## C15H18O (±0.3 kcal/mol)

{"isomer": "C=C[C@H](O/C=C/Cc1ccccc1)C(=C)C", "relative_enthalpy_kcal_per_mol": 0.5}
{"isomer": "C=C[C@H](O/C=C\\Cc1ccccc1)C(=C)C", "relative_enthalpy_kcal_per_mol": 0.0}

## C6H6N2S (±0.4 kcal/mol)

{"isomer": "C#Cc1nc(SC)c[nH]1", "relative_enthalpy_kcal_per_mol": 27.4}
{"isomer": "C#Cc1c[nH]c(SC)n1", "relative_enthalpy_kcal_per_mol": 25.6}
{"isomer": "C=Cc1cnc(S)cn1", "relative_enthalpy_kcal_per_mol": 3.1}
{"isomer": "C=Cc1ncc(S)cn1", "relative_enthalpy_kcal_per_mol": 1.3}
{"isomer": "C=Cc1cnc(S)nc1", "relative_enthalpy_kcal_per_mol": 0.0}

## C10H16O3S (±0.2 kcal/mol)

{"isomer": "O=C(O)[C@]12CCCCSC[C@@H]1COC2", "relative_enthalpy_kcal_per_mol": 0.6}
{"isomer": "O=C(O)[C@]12CCCCSC[C@H]1COC2", "relative_enthalpy_kcal_per_mol": 0.0}

## C10H11ClN2O (±0.2 kcal/mol)

{"isomer": "CC(=O)N/C=N\\Cc1ccc(Cl)cc1", "relative_enthalpy_kcal_per_mol": 2.5}
{"isomer": "CC(=O)N/C=N/Cc1ccc(Cl)cc1", "relative_enthalpy_kcal_per_mol": 0.0}

## C7H13NOS (±0.2 kcal/mol)

{"isomer": "CSCN(C)/C=C\\[C@H]1CO1", "relative_enthalpy_kcal_per_mol": 3.8}
{"isomer": "CSCN(C)/C=C/[C@H]1CO1", "relative_enthalpy_kcal_per_mol": 0.0}

## C7H8O4S (±0.5 kcal/mol)

{"isomer": "CS(=O)(=O)c1ccc(OO)cc1", "relative_enthalpy_kcal_per_mol": 38.9}
{"isomer": "CS(=O)(=O)C(=O)Cc1ccco1", "relative_enthalpy_kcal_per_mol": 0.0}